## Computed electron affinities of radicals (gas phase, 298.15 K, machine-learned potential, ±1.9 kJ/mol)

| radical | anion | electron affinity (kJ/mol) |
| --- | --- | --- |
| [C]#CCOCC(N)=O | [C-]#CCOCC(N)=O | 353 |
| C#CCO[CH]C(N)=O | C#CCO[CH-]C(N)=O | 131 |
| C#CCOCC([NH])=O | C#CCOCC([NH-])=O | 302 |
| [C]#CCOCC=C | [C-]#CCOCC=C | 306 |